Tautomeric equilibria (computed, isolated molecules, 298.15 K, from a machine-learned potential, ±0.4 kcal/mol):

tautomer A	tautomer B	ΔH (A to B) (kcal/mol)	ΔG (A to B) (kcal/mol)
C=CC1SC=C(C)C1=O	C=Cc1scc(C)c1O	-3.8	-3.8
C=CN1NN=C(N=O)N1	C=Cn1nnc(NO)n1	-54.9	-55.2
C=Cn1nnc(=NO)[nH]1	C=Cn1nnc(NO)n1	-21.7	-21.9
C=CN1N=C(N=O)NN1	C=Cn1nnc(NO)n1	-52.5	-52.6
C=C(O)C1(CO)CN1	CC(=O)C1(CO)CN1	-12.4	-12.7